## Bonds broken and formed, calculated (isolated molecules, 298.15 K, bond dissociation enthalpies in kcal/mol, ±0.6 kcal/mol)

FCNc1cccc(C(F)(F)F)c1 + OO (hydrogen peroxide) -> OC(F)(F)F + Oc1cccc(NCF)c1
Broken: C-C in FCNc1cccc(C(F)(F)F)c1 110.5, O-O in OO (hydrogen peroxide) 50.1
Formed: C-O in OC(F)(F)F 114.6, C-O in Oc1cccc(NCF)c1 111.6
ΔH = 160.6 - 226.2 = -65.6 kcal/mol

COc1cccnc1F + N (ammonia) -> COc1cccnc1N + F (hydrogen fluoride)
Broken: C-F in COc1cccnc1F 122.1, N-H in N (ammonia) 107.2
Formed: C-N in COc1cccnc1N 103.9, F-H in F (hydrogen fluoride) 136.3
ΔH = 229.3 - 240.2 = -10.9 kcal/mol